## Calculated bonds broken and formed (gas phase, 298.15 K, bond dissociation enthalpies in kJ/mol, ±1.8 kJ/mol)

CC(=O)C=CO + F → O=C(F)C=CO + C
Broken: C-C in CC(=O)C=CO 371.8, F-H in F 570.3
Formed: C-F in O=C(F)C=CO 516.0, C-H in C 438.0
ΔH = 942.1 - 954.0 = -11.9 kJ/mol